Relaxed molecules, computed positions (Å). Atoms in the order of the SMILES, hydrogens last

C[Si](C)(C)CCCCC(=O)O:

29
C[Si](C)(C)CCCCC(=O)O
C -2.619 -0.433 -0.640
Si -1.826 0.103 0.965
C -1.557 -1.392 2.058
C -2.940 1.320 1.845
C -0.179 0.929 0.609
C 0.847 0.039 -0.091
C 2.170 0.752 -0.342
C 3.197 -0.124 -1.038
C 2.851 -0.409 -2.475
O 2.005 0.146 -3.125
O 3.638 -1.378 -2.990
H -3.596 -0.883 -0.461
H -2.005 -1.170 -1.162
H -2.761 0.415 -1.311
H -2.507 -1.860 2.317
H -1.059 -1.112 2.989
H -0.942 -2.144 1.563
H -3.910 0.874 2.071
H -3.116 2.206 1.234
H -2.496 1.647 2.786
H 0.237 1.298 1.554
H -0.364 1.818 -0.003
H 1.037 -0.854 0.514
H 0.445 -0.307 -1.045
H 2.583 1.086 0.612
H 1.989 1.643 -0.944
H 4.182 0.348 -1.049
H 3.325 -1.079 -0.525
H 3.372 -1.479 -3.912

COC(CC(N)=O)(OC)C(C)=O:

25
COC(CC(N)=O)(OC)C(C)=O
C 1.870 1.622 -0.153
O 0.746 1.086 0.546
C -0.026 0.162 -0.166
C -1.168 -0.243 0.776
C -0.753 -1.205 1.878
N 0.176 -0.723 2.743
O -1.260 -2.306 1.979
O -0.502 0.692 -1.376
C -1.351 1.824 -1.242
C 0.778 -1.100 -0.567
C 0.144 -2.019 -1.568
O 1.838 -1.330 -0.033
H 2.219 2.457 0.446
H 1.574 1.980 -1.138
H 2.657 0.879 -0.248
H -1.951 -0.732 0.204
H -1.562 0.668 1.227
H 0.742 0.050 2.435
H 0.590 -1.396 3.364
H -1.481 2.222 -2.243
H -2.324 1.543 -0.841
H -0.900 2.582 -0.602
H 0.787 -2.882 -1.712
H -0.831 -2.342 -1.204
H -0.014 -1.492 -2.506

COC[C@@H]1C(=O)N[C@@H]1c1ccc(OC)cc1:

31
COC[C@@H]1C(=O)N[C@@H]1c1ccc(OC)cc1
C -0.593 2.574 1.837
O -1.263 2.329 0.622
C -2.050 1.160 0.691
C -2.516 0.844 -0.702
C -3.381 -0.414 -0.873
O -4.437 -0.797 -0.442
N -2.473 -0.964 -1.736
C -1.510 0.137 -1.676
C -0.154 -0.207 -1.133
C 0.112 -1.416 -0.509
C 1.370 -1.694 0.034
C 2.374 -0.737 -0.046
O 3.631 -0.895 0.447
C 3.916 -2.124 1.088
C 2.119 0.486 -0.671
C 0.872 0.742 -1.208
H -0.039 3.501 1.720
H -1.301 2.679 2.664
H 0.105 1.763 2.068
H -2.914 1.312 1.347
H -1.459 0.330 1.096
H -2.985 1.720 -1.148
H -2.502 -1.810 -2.280
H -1.413 0.667 -2.624
H -0.668 -2.161 -0.432
H 1.541 -2.648 0.507
H 4.949 -2.059 1.409
H 3.272 -2.273 1.956
H 3.799 -2.963 0.401
H 2.913 1.216 -0.724
H 0.681 1.697 -1.679